# Computed electron affinities of radicals (isolated molecules, 298.15 K, machine-learned potential, ±3 kJ/mol)

radical	anion	electron affinity (kJ/mol)
[CH2]C(=O)c1ccc(C=C)c(F)n1	C=Cc1ccc(C([CH2-])=O)nc1F	218.0
C=Cc1ccc(S(=O)(=O)[N]c2cocc2OCC)c(N)c1	C=Cc1ccc(S(=O)(=O)[N-]c2cocc2OCC)c(N)c1	291.9
C=Cc1ccc(S(=O)(=O)Nc2cocc2OCC)c([NH])c1	C=Cc1ccc(S(=O)(=O)Nc2cocc2OCC)c([NH-])c1	270.3